**Conformers, calculated (gas phase, atoms numbered as in the SMILES, hydrogens last, from a machine-learned potential, ±0.004 eV)**

**COC(=O)c1ccccc1[C@H](O)[C@H]([C@@H]1CC[C@H](C#N)C1)S(N)(=O)=O**

conformer	shape	relative energy (eV)
1	C1-O2-C3-O4 -2°; O2-C3-C5-C6 -28°; C9-C10-C11-O12 -112°; C10-C11-O12-H33 -60°; C10-C11-C13-C14 -49°; hydrogen bond O12-H···O4 1.82 Å; hydrogen bond N22-H···O12 2.09 Å	0.000
2	C1-O2-C3-O4 -1°; O2-C3-C5-C6 -12°; C9-C10-C11-O12 23°; C10-C11-O12-H33 -81°; C10-C11-C13-C14 -173°; hydrogen bond O12-H···O24 1.94 Å	0.032
3	C1-O2-C3-O4 -3°; O2-C3-C5-C6 143°; C9-C10-C11-O12 -106°; C10-C11-O12-H33 -63°; C10-C11-C13-C14 -77°; hydrogen bond N22-H···O12 2.22 Å	0.049
4	C1-O2-C3-O4 -6°; O2-C3-C5-C6 32°; C9-C10-C11-O12 25°; C10-C11-O12-H33 68°; C10-C11-C13-C14 37°; hydrogen bond N22-H···O4 1.97 Å	0.119
5	C1-O2-C3-O4 -1°; O2-C3-C5-C6 -28°; C9-C10-C11-O12 42°; C10-C11-O12-H33 177°; C10-C11-C13-C14 -45°; hydrogen bond O12-H···O23 1.88 Å	0.166

**COC(=O)c1ccccc1[C@H](O)[C@H]([C@@H]1CC[C@@H](C#N)C1)S(N)(=O)=O**

conformer	shape	relative energy (eV)
1	C1-O2-C3-O4 0°; O2-C3-C5-C6 -2°; C9-C10-C11-O12 20°; C10-C11-O12-H33 -80°; C10-C11-C13-C14 -178°; hydrogen bond O12-H···O24 1.93 Å	0.000
2	C1-O2-C3-O4 -4°; O2-C3-C5-C6 149°; C9-C10-C11-O12 -110°; C10-C11-O12-H33 -63°; C10-C11-C13-C14 -67°; hydrogen bond N22-H···O12 2.22 Å	0.065
3	C1-O2-C3-O4 0°; O2-C3-C5-C6 6°; C9-C10-C11-O12 15°; C10-C11-O12-H33 -80°; C10-C11-C13-C14 179°	0.101
4	C1-O2-C3-O4 3°; O2-C3-C5-C6 -21°; C9-C10-C11-O12 -133°; C10-C11-O12-H33 -50°; C10-C11-C13-C14 -169°; hydrogen bond O12-H···O4 1.72 Å; hydrogen bond N22-H···O4 2.05 Å	0.178
5	C1-O2-C3-O4 5°; O2-C3-C5-C6 153°; C9-C10-C11-O12 42°; C10-C11-O12-H33 176°; C10-C11-C13-C14 -46°; hydrogen bond O12-H···O23 1.87 Å	0.186

**COC(=O)c1ccccc1[C@H](O)[C@@H]([C@H]1CC[C@H](C#N)C1)S(N)(=O)=O**

conformer	shape	relative energy (eV)
1	C1-O2-C3-O4 -1°; O2-C3-C5-C6 -23°; C9-C10-C11-O12 22°; C10-C11-O12-H33 -177°; C10-C11-C13-C14 63°; hydrogen bond O12-H···O23 1.98 Å	0.000
2	C1-O2-C3-O4 1°; O2-C3-C5-C6 14°; C9-C10-C11-O12 10°; C10-C11-O12-H33 179°; C10-C11-C13-C14 69°; hydrogen bond O12-H···O23 1.95 Å	0.117
3	C1-O2-C3-O4 1°; O2-C3-C5-C6 33°; C9-C10-C11-O12 94°; C10-C11-O12-H33 70°; C10-C11-C13-C14 165°; hydrogen bond O12-H···O4 1.97 Å	0.163
4	C1-O2-C3-O4 -1°; O2-C3-C5-C6 -23°; C9-C10-C11-O12 -117°; C10-C11-O12-H33 -64°; C10-C11-C13-C14 -163°; hydrogen bond O12-H···O4 1.81 Å	0.166
5	C1-O2-C3-O4 -4°; O2-C3-C5-C6 -134°; C9-C10-C11-O12 30°; C10-C11-O12-H33 -78°; C10-C11-C13-C14 -76°; hydrogen bond O12-H···O23 1.98 Å	0.182